Bond lengths and angles, computed (isolated molecules, atoms numbered as in the SMILES, hydrogens last)

C=C[C@@H](CS(C)(=O)=O)C(=O)NC[N+](=O)[O-]

bond: length (Å)
C1=C2: 1.331
C2-C3: 1.504
C3-C4: 1.541
C4-S5: 1.774
S5-C6: 1.765
S5=O7: 1.444
S5=O8: 1.429
C3-C9: 1.526
C9=O10: 1.212
C9-N11: 1.371
N11-C12: 1.406
C12-N13: 1.531
N13=O14: 1.216
N13-O15: 1.217

angle: value (degrees)
C1-C2-C3: 126.1
C2-C3-C4: 114.6
C2-C3-C9: 110.7
C4-C3-C9: 108.6
C3-C4-S5: 113.4
C4-S5-C6: 104.2
C4-S5-O7: 107.4
C4-S5-O8: 108.6
C6-S5-O7: 107.5
C6-S5-O8: 108.4
O7-S5-O8: 119.7
C3-C9-O10: 123.5
C3-C9-N11: 113.9
O10-C9-N11: 122.6

C=CC[C@@H](C(=O)NCF)[N+](=O)[O-]

bond: length (Å)
C1=C2: 1.331
C2-C3: 1.496
C3-C4: 1.531
C4-C5: 1.528
C5=O6: 1.212
C5-N7: 1.359
N7-C8: 1.419
C8-F9: 1.385
C4-N10: 1.501
N10=O11: 1.215
N10-O12: 1.228

angle: value (degrees)
C1-C2-C3: 123.5
C2-C3-C4: 111.6
C3-C4-C5: 110.2
C3-C4-N10: 108.7
C5-C4-N10: 114.0
C4-C5-O6: 118.0
C4-C5-N7: 117.6
O6-C5-N7: 124.4
C5-N7-C8: 120.7
N7-C8-F9: 110.7
C4-N10-O11: 117.4
C4-N10-O12: 117.6
O11-N10-O12: 125.0

C=CC[C@@H](CN)C(=O)NCCc1ccccc1

bond: length (Å)
C1=C2: 1.333
C2-C3: 1.497
C3-C4: 1.533
C4-C5: 1.529
C5-N6: 1.468
C4-C7: 1.531
C7=O8: 1.225
C7-N9: 1.349
N9-C10: 1.446
C10-C11: 1.531
C11-C12: 1.502
C12:C13: 1.396
C13:C14: 1.390
C14:C15: 1.391
C15:C16: 1.390
C16:C17: 1.391
C17:C12: 1.394

angle: value (degrees)
C1-C2-C3: 124.2
C2-C3-C4: 112.8
C3-C4-C5: 110.9
C3-C4-C7: 110.0
C5-C4-C7: 114.4
C4-C5-N6: 111.7
C4-C7-O8: 121.6
C4-C7-N9: 115.8
O8-C7-N9: 122.6
C7-N9-C10: 120.7
N9-C10-C11: 112.8
C10-C11-C12: 110.7
C11-C12-C13: 120.2
C11-C12-C17: 121.1

C=CC[C@@H](CO)C(=O)NCC#N

bond: length (Å)
C1=C2: 1.334
C2-C3: 1.498
C3-C4: 1.544
C4-C5: 1.524
C5-O6: 1.408
C4-C7: 1.518
C7=O8: 1.221
C7-N9: 1.365
N9-C10: 1.444
C10-C11: 1.473
C11#N12: 1.156

angle: value (degrees)
C1-C2-C3: 124.7
C2-C3-C4: 114.1
C3-C4-C5: 110.2
C3-C4-C7: 110.6
C5-C4-C7: 109.5
C4-C5-O6: 112.9
C4-C7-O8: 122.8
C4-C7-N9: 115.5
O8-C7-N9: 121.8
C7-N9-C10: 119.7
N9-C10-C11: 111.6
C10-C11-N12: 177.2

C=CCNC(=O)[C@@H](CC(=O)O)C(C)(C)C

bond: length (Å)
C1=C2: 1.331
C2-C3: 1.501
C3-N4: 1.444
N4-C5: 1.355
C5=O6: 1.223
C5-C7: 1.524
C7-C8: 1.523
C8-C9: 1.502
C9=O10: 1.206
C9-O11: 1.345
C7-C12: 1.555
C12-C13: 1.529
C12-C14: 1.528
C12-C15: 1.529

angle: value (degrees)
C1-C2-C3: 125.5
C2-C3-N4: 114.3
C3-N4-C5: 122.1
N4-C5-O6: 122.9
N4-C5-C7: 115.5
O6-C5-C7: 121.6
C5-C7-C8: 108.1
C5-C7-C12: 111.3
C8-C7-C12: 113.1
C7-C8-C9: 112.2
C8-C9-O10: 125.9
C8-C9-O11: 111.7
O10-C9-O11: 122.3
C7-C12-C13: 109.4

C=CCNC(=O)[C@@H](CC)CN

bond: length (Å)
C1=C2: 1.331
C2-C3: 1.501
C3-N4: 1.442
N4-C5: 1.356
C5=O6: 1.222
C5-C7: 1.519
C7-C8: 1.526
C8-C9: 1.522
C7-C10: 1.524
C10-N11: 1.463

angle: value (degrees)
C1-C2-C3: 125.5
C2-C3-N4: 113.9
C3-N4-C5: 122.6
N4-C5-O6: 122.9
N4-C5-C7: 115.6
O6-C5-C7: 121.5
C5-C7-C8: 109.5
C5-C7-C10: 108.8
C8-C7-C10: 111.1
C7-C8-C9: 112.9
C7-C10-N11: 110.6